## Reaction energies, calculated (gas phase, 298.15 K, ±3 kJ/mol)

reaction: type | heat of reaction (kJ/mol) | ΔG (kJ/mol)
CN(C)C1CCCC1N + chlorine (ClCl) = CN(CCl)C1CCCC1N + hydrogen chloride (Cl): chlorination of a saturated carbon | -143 | -140
CN(C)C1CCCC1N + chlorine (ClCl) = CN(C)C1(Cl)CCCC1N + hydrogen chloride (Cl): chlorination of a saturated carbon | -155 | -153
CN(C)C1CCCC1S + chlorine (ClCl) = CN(CCl)C1CCCC1S + hydrogen chloride (Cl): chlorination of a saturated carbon | -142 | -141
CN(C)C1CCCC1S + chlorine (ClCl) = CN(C)C1CC(Cl)CC1S + hydrogen chloride (Cl): chlorination of a saturated carbon | -129 | -126
CN(C)C1CCCC1[N+](=O)[O-] + 3 hydrogen ([H][H]) = CN(C)C1CCCC1N + 2 water (O): reduction of the nitro group with hydrogen | -428 | -415
CN(C)C1CCCC1[N+](=O)[O-] + chlorine (ClCl) = CN(C)C1CC(Cl)CC1[N+](=O)[O-] + hydrogen chloride (Cl): chlorination of a saturated carbon | -126 | -124
COC(=O)C1CCCC1C + chlorine (ClCl) = COC(=O)C1CC(Cl)CC1C + hydrogen chloride (Cl): chlorination of a saturated carbon | -132 | -129
COC(=O)C1CCCC1C + water (O) = CC1CCCC1C(=O)O + methanol (CO): hydrolysis of the C(=O)-O bond | 20 | 15
COC(=O)C1CCCC1C#N + methane (C) = hydrogen cyanide (C#N) + COC(=O)C1CCCC1C: exchange of groups with methane | 38 | 36
COC(=O)C1CCCC1C#N + chlorine (ClCl) = COC(=O)C1CCC(Cl)C1C#N + hydrogen chloride (Cl): chlorination of a saturated carbon | -122 | -119
COC(=O)C1CCCC1C(=O)O + chlorine (ClCl) = COC(=O)C1CCC(Cl)C1C(=O)O + hydrogen chloride (Cl): chlorination of a saturated carbon | -128 | -125
COC(=O)C1CCCC1C(=O)O + methylamine (CN) = CNC(=O)C1CCCC1C(=O)OC + water (O): condensation of the acid with methylamine | -36 | -36
COC(=O)C1CCCC1C(C)(C)C + chlorine (ClCl) = COC(=O)C1CCCC1(Cl)C(C)(C)C + hydrogen chloride (Cl): chlorination of a saturated carbon | -118 | -113
COC(=O)C1CCCC1C(C)(C)C + methane (C) = ethane (CC) + COC(=O)C1CCCC1C(C)C: exchange of groups with methane | 17 | 11
COC(=O)C1CCCC1C(F)(F)F + methane (C) = COC(=O)C1CCCC1C + fluoroform (FC(F)F): exchange of groups with methane | 41 | 33
COC(=O)C1CCCC1C(F)(F)F + chlorine (ClCl) = COC(=O)C1CCC(Cl)C1C(F)(F)F + hydrogen chloride (Cl): chlorination of a saturated carbon | -121 | -118